## Calculated geometry (gas phase, Å, at the energy minimum)

31
C15H14ClN
C -0.37 2.27 0.65
C 0.38 1.76 2.88
C 2.56 -1.82 2.06
H -2.65 -0.57 -5.24
H 0.13 -1.89 -3.38
C 1.84 -1.56 3.33
H 2.50 -0.98 1.38
C 0.97 -0.56 3.54
C 0.50 0.41 2.53
N -1.72 -0.81 -4.95
H 3.59 -2.09 2.24
H 0.64 2.08 3.88
H -2.84 1.18 -3.59
H 0.59 -0.43 4.54
C -0.39 -1.05 -2.93
Cl 1.86 -3.24 1.18
H 0.15 -1.05 1.01
H -1.50 -1.77 -5.15
C -0.04 -0.62 -1.67
H 0.76 -1.13 -1.14
C -0.68 0.47 -1.06
H -0.11 3.73 2.20
H 2.07 -2.22 4.16
C -2.05 0.67 -3.06
C 0.14 0.00 1.25
C -1.40 -0.41 -3.65
C -0.30 0.92 0.29
H -0.68 3.01 -0.09
H -2.23 1.93 -1.34
C -0.04 2.68 1.93
C -1.69 1.10 -1.79

Structure: Nc1ccc(-c2cccc(/C=C\CCl)c2)cc1

31
C15H14FN
C 1.20 2.33 -1.19
C -0.02 -0.51 0.82
H -0.86 0.69 -4.00
C 2.18 0.43 0.93
H -0.64 -2.37 3.64
C 0.95 3.03 -2.36
C 0.20 2.45 -3.39
H -3.89 -2.99 2.68
H -2.10 -2.35 0.95
C -0.29 1.16 -3.21
C 2.41 -0.23 2.12
F -3.00 -4.66 2.04
H 0.05 4.13 -4.51
N -0.01 3.13 -4.59
H 2.96 1.05 0.50
H -0.98 -0.58 0.33
C -2.89 -3.43 2.69
H -0.41 -0.54 -1.92
C 0.20 -1.21 2.01
H 1.34 4.03 -2.48
C -1.90 -2.57 1.99
H 3.36 -0.13 2.63
C -0.04 0.47 -2.03
C 0.70 1.04 -1.00
H -2.59 -3.62 3.72
C -0.82 -2.09 2.60
H -0.84 2.85 -5.09
C 0.96 0.31 0.26
C 1.42 -1.05 2.67
H 1.76 2.81 -0.40
H 1.60 -1.57 3.60

Structure: Nc1ccc(-c2cccc(/C=C/CF)c2)cc1

31
C15H14FN
C 0.99 -0.73 -1.28
H -1.28 0.55 -0.49
C 0.32 0.27 0.91
C 3.26 -0.62 -2.11
H 1.63 -1.57 -3.14
H -0.03 -1.06 -1.43
H 5.01 -0.34 -3.08
H -2.34 1.09 3.62
H -3.88 1.83 1.70
H 3.85 -1.11 -3.98
C -0.29 0.61 3.23
N 4.22 -0.96 -3.06
C -4.08 0.38 0.22
C -1.00 0.52 0.56
H -4.38 -1.50 -0.75
C 0.67 0.30 2.27
C 2.66 0.36 0.02
H -5.10 0.69 0.03
C -1.98 0.80 1.52
H 2.96 0.93 0.89
H 1.68 0.08 2.57
H 4.64 0.41 -0.82
C -3.38 1.05 1.15
C -1.60 0.86 2.87
F -3.07 -0.41 -1.79
C 3.61 0.08 -0.95
C -3.58 -0.79 -0.55
H -2.77 -1.30 -0.02
C 1.33 -0.03 -0.12
C 1.93 -1.02 -2.26
H -0.00 0.63 4.28

Structure: Nc1ccc(-c2cccc(/C=C\CF)c2)cc1

28
C14H12BrN
N -2.58 1.40 -3.44
C 0.56 -2.75 0.70
C -2.43 2.07 -1.11
Br -0.83 -3.81 -0.02
C -0.45 1.56 0.20
C -0.61 0.87 -2.12
C -1.89 1.43 -2.22
H 1.08 0.50 -0.87
H -2.33 0.63 -4.04
H -0.71 -1.05 0.98
H 2.02 -4.32 0.52
H 3.37 -0.61 2.20
C -1.71 2.14 0.08
C 0.09 0.94 -0.93
H -2.15 2.65 0.93
C 1.83 -3.30 0.83
H -0.17 0.39 -2.98
H 3.83 -2.93 1.49
C 0.27 1.65 1.48
C 2.84 -2.52 1.37
H 1.57 1.02 2.97
H -3.57 1.50 -3.35
C 1.31 -0.65 1.61
C 1.06 0.73 2.06
H -3.41 2.53 -1.18
C 0.29 -1.45 1.09
C 2.58 -1.21 1.77
H 0.15 2.59 2.01

Structure: Nc1ccc(/C=C\c2cccc(Br)c2)cc1

33
C16H15NO
C 1.95 -1.93 -4.12
O 2.89 -1.94 -3.04
C 0.64 -1.83 -1.27
C 0.87 -2.97 -2.02
C 0.23 2.99 0.86
C 1.90 -2.97 -3.09
H 1.27 -0.96 -1.44
H 2.37 -2.15 -5.09
H -2.05 2.86 3.95
C -0.63 -0.63 0.54
H 0.48 5.08 1.30
C -0.35 -1.80 -0.28
C -0.09 0.59 0.39
C -0.87 -4.11 -0.82
H 2.30 -3.95 -3.35
C -0.82 4.12 2.72
C -0.36 1.77 1.21
C -1.10 -2.97 -0.07
C -1.18 1.76 2.34
N -1.09 5.28 3.44
H -1.46 -5.00 -0.63
H -1.36 -0.79 1.33
C -1.41 2.90 3.08
C 0.01 4.15 1.60
H 0.30 -5.02 -2.37
H -1.87 -2.97 0.70
H -0.39 5.99 3.36
H 0.87 3.03 -0.01
H -1.36 5.13 4.40
H 0.62 0.75 -0.41
H -1.65 0.83 2.66
H 1.22 -1.13 -4.07
C 0.12 -4.12 -1.79

Structure: Nc1ccc(/C=C/c2cccc([C@H]3CO3)c2)cc1

21
C8H11NSi
H 1.09 -0.87 -3.32
C 0.45 0.88 0.08
H -0.45 1.66 3.31
H 0.67 2.52 1.46
H -0.91 -2.13 -2.89
H -1.87 -1.88 -1.56
Si -1.06 -0.71 2.67
H -1.45 -0.14 0.04
H 2.35 1.82 -0.23
N -1.26 -1.45 -2.23
C -0.28 -0.63 -1.68
C -0.39 1.01 2.44
C -0.50 0.01 -0.46
H -2.45 -0.84 2.17
C 1.85 0.50 -1.85
H 2.76 0.69 -2.40
C 0.91 -0.39 -2.37
C 1.62 1.14 -0.64
H -1.07 -1.00 4.11
H -0.23 -1.71 1.97
C 0.24 1.53 1.37

Structure: Nc1cccc(/C=C\[SiH3])c1